Deprotonation enthalpies of O=C(O)c1nonc1F (calculated, isolated molecules, 298.15 K, from a machine-learned potential, ±0.5 kcal/mol):

ion formed: atom | deprotonation enthalpy (kcal/mol)
O=C([O-])c1nonc1F: O | 323.7